# Conformers of CC(=O)CC(=O)N(C)CC=O, calculated (gas phase, atoms numbered as in the SMILES, hydrogens last, ±0.1 kcal/mol)

conformer: shape | ΔE (kcal/mol)
1: C1-C2-C4-C5 -51°; C2-C4-C5-O6 103°; C4-C5-N7-C8 14°; C5-N7-C9-C10 -79°; N7-C9-C10-O11 -3° | 0.00
2: C1-C2-C4-C5 73°; C2-C4-C5-O6 -98°; C4-C5-N7-C8 12°; C5-N7-C9-C10 -84°; N7-C9-C10-O11 -1° | 0.65
3: C1-C2-C4-C5 -76°; C2-C4-C5-O6 98°; C4-C5-N7-C8 -173°; C5-N7-C9-C10 -81°; N7-C9-C10-O11 8° | 0.99
4: C1-C2-C4-C5 74°; C2-C4-C5-O6 -97°; C4-C5-N7-C8 7°; C5-N7-C9-C10 -92°; N7-C9-C10-O11 -144° | 2.10